**Bond lengths and angles, calculated (gas phase, atoms numbered as in the SMILES, hydrogens last)**

**NCO[C@H]1Sc2cnnc(O)c2S1**

bond: length (Å)
N1-C2: 1.415
C2-O3: 1.448
O3-C4: 1.378
C4-S5: 1.837
S5-C6: 1.739
C6:C7: 1.402
C7:N8: 1.323
N8:N9: 1.337
N9:C10: 1.318
C10-O11: 1.343
C10:C12: 1.400
C12-S13: 1.736
S13-C4: 1.836
C12:C6: 1.380
N1-H14: 1.009
N1-H15: 1.009
C2-H16: 1.090
C2-H17: 1.090
C4-H18: 1.086
C7-H19: 1.081
O11-H20: 0.966

angle: value (degrees)
N1-C2-O3: 110.7
C2-O3-C4: 116.5
O3-C4-S5: 114.5
O3-C4-S13: 114.4
S5-C4-S13: 107.5
C4-S5-C6: 95.5
S5-C6-C7: 125.8
S5-C6-C12: 116.2
C7-C6-C12: 118.0
C6-C7-N8: 122.7
C7-N8-N9: 119.5
N8-N9-C10: 120.2
N9-C10-O11: 117.8
N9-C10-C12: 123.6

**CC(=O)O[C@H](CC1CC1)C(=O)O**

bond: length (Å)
C1-C2: 1.496
C2=O3: 1.202
C2-O4: 1.353
O4-C5: 1.421
C5-C6: 1.521
C6-C7: 1.504
C7-C8: 1.500
C8-C9: 1.506
C5-C10: 1.516
C10=O11: 1.199
C10-O12: 1.346
C9-C7: 1.502
C1-H13: 1.087
C1-H14: 1.088
C1-H15: 1.084
C5-H16: 1.090
C6-H17: 1.092
C6-H18: 1.092
C7-H19: 1.081
C8-H20: 1.079
C8-H21: 1.080
C9-H22: 1.079
C9-H23: 1.081
O12-H24: 0.965

angle: value (degrees)
C1-C2-O3: 126.3
C1-C2-O4: 110.9
O3-C2-O4: 122.9
C2-O4-C5: 114.6
O4-C5-C6: 107.3
O4-C5-C10: 109.5
C6-C5-C10: 110.6
C5-C6-C7: 112.0
C6-C7-C8: 119.0
C6-C7-C9: 118.7
C8-C7-C9: 60.2
C7-C8-C9: 60.0
C8-C9-C7: 59.8
C5-C10-O11: 125.7

**O=C(N[C@H]1CCCCCN1)[C@@H]1CCCS1**

bond: length (Å)
O1=C2: 1.226
C2-N3: 1.344
N3-C4: 1.468
C4-C5: 1.527
C5-C6: 1.528
C6-C7: 1.530
C7-C8: 1.525
C8-C9: 1.524
C9-N10: 1.459
C2-C11: 1.530
C11-C12: 1.530
C12-C13: 1.522
C13-C14: 1.524
C14-S15: 1.829
N10-C4: 1.440
S15-C11: 1.823
N3-H16: 1.008
C4-H17: 1.090
C5-H18: 1.091
C5-H19: 1.095
C6-H20: 1.091
C6-H21: 1.091
C7-H22: 1.092
C7-H23: 1.095
C8-H24: 1.092
C8-H25: 1.093
C9-H26: 1.090
C9-H27: 1.098
N10-H28: 1.010
C11-H29: 1.089
C12-H30: 1.091
C12-H31: 1.088
C13-H32: 1.091
C13-H33: 1.089
C14-H34: 1.088
C14-H35: 1.087

angle: value (degrees)
O1-C2-N3: 123.1
O1-C2-C11: 118.8
N3-C2-C11: 118.1
C2-N3-C4: 121.1
N3-C4-C5: 107.3
N3-C4-N10: 113.8
C5-C4-N10: 113.0
C4-C5-C6: 114.9
C5-C6-C7: 112.7
C6-C7-C8: 115.5
C7-C8-C9: 114.7
C8-C9-N10: 110.8
C9-N10-C4: 116.5
C2-C11-C12: 110.1

**O/N=C/c1[nH]ccc1COc1ccccc1**

bond: length (Å)
O1-N2: 1.400
N2=C3: 1.280
C3-C4: 1.444
C4:N5: 1.369
N5:C6: 1.362
C6:C7: 1.376
C7:C8: 1.419
C8-C9: 1.496
C9-O10: 1.422
O10-C11: 1.365
C11:C12: 1.392
C12:C13: 1.394
C13:C14: 1.387
C14:C15: 1.393
C15:C16: 1.385
C8:C4: 1.385
C16:C11: 1.395
O1-H17: 0.959
C3-H18: 1.084
N5-H19: 1.004
C6-H20: 1.075
C7-H21: 1.077
C9-H22: 1.089
C9-H23: 1.093
C12-H24: 1.079
C13-H25: 1.081
C14-H26: 1.080
C15-H27: 1.081
C16-H28: 1.081

angle: value (degrees)
O1-N2-C3: 110.4
N2-C3-C4: 119.0
C3-C4-N5: 121.5
C3-C4-C8: 131.0
N5-C4-C8: 107.5
C4-N5-C6: 110.1
N5-C6-C7: 107.9
C6-C7-C8: 107.5
C7-C8-C9: 125.8
C7-C8-C4: 107.0
C9-C8-C4: 127.2
C8-C9-O10: 113.7
C9-O10-C11: 117.9
O10-C11-C12: 124.6